# Reaction energies, calculated (gas phase, 298.15 K, ±0.7 kcal/mol)

reaction: type; reaction enthalpy (kcal/mol); Gibbs energy of reaction (kcal/mol)
CC(C)C (isobutane) + CCCC(Cl)NC(C)=O → CC(=O)NC(Cl)CCC(C)(C)C + C (methane): reverse of the exchange of groups with methane; -4.5; -2.3
CC(=O)O (acetic acid) + NC(Cl)CCC(F)F → CC(=O)NC(Cl)CCC(F)F + O (water): reverse of the hydrolysis of the C(=O)-N bond; -1.0; 0.4
CC(=O)O (acetic acid) + CP(C)C(Cl)CCN → CC(=O)NCCC(Cl)P(C)C + O (water): reverse of the hydrolysis of the C(=O)-N bond; -7.2; -5.4
CCCNC(C)=O + CS(=O)CCl → CC(=O)NCCC(Cl)S(C)=O + C (methane): reverse of the exchange of groups with methane; -8.9; -5.3
CC(=O)O (acetic acid) + NCCC(Cl)c1ccc([N+](=O)[O-])cc1 → CC(=O)NCCC(Cl)c1ccc([N+](=O)[O-])cc1 + O (water): reverse of the hydrolysis of the C(=O)-N bond; -6.0; -4.2
CC(=O)OCCl + CCCF → CC(=O)OC(Cl)CCF + C (methane): reverse of the exchange of groups with methane; -8.7; -5.9
CC(=O)OC(Cl)CCc1occc1Cl + Cl (hydrogen chloride) → CC(=O)OC(Cl)CCc1ccco1 + ClCl (chlorine): reverse of the chlorination of the aromatic ring; 27.8; 26.7
CC(=O)OCCC(Cl)(Cl)C(F)(F)F + Cl (hydrogen chloride) → CC(=O)OCCC(Cl)C(F)(F)F + ClCl (chlorine): reverse of the chlorination of a saturated carbon; 22.2; 21.3